## Geometry and vibrations, computed (gas phase, Å, at the energy minimum)

### O=[N+]([O-])/C(=C/[C@H]1CSC[C@@H]2CCC[C@@H]21)c1cccc2nncnc12, C17H18N4O2S

42
C17H18N4O2S
O -3.2426 -2.0404 1.6634
N -2.4641 -2.4456 0.8169
O -2.2628 -3.6242 0.5553
C -1.6984 -1.4628 0.0252
C -1.9219 -0.1674 0.2374
C -1.1560 0.9277 -0.4406
C -2.0369 2.1633 -0.6410
S -2.5290 2.9460 0.9089
C -0.8651 3.2497 1.5411
C -0.0417 1.9748 1.6825
C 1.4123 2.3067 2.0308
C 2.0728 2.6770 0.6850
C 1.1678 2.0660 -0.4091
C 0.1298 1.2286 0.3515
C -0.7207 -2.0485 -0.9121
C -0.9420 -2.0861 -2.2660
C 0.0114 -2.6373 -3.1594
C 1.1883 -3.1530 -2.6918
C 1.4447 -3.1236 -1.3003
N 2.6250 -3.6269 -0.8450
N 2.8626 -3.5996 0.4315
C 1.9206 -3.0592 1.2571
N 0.7663 -2.5422 0.9154
C 0.5011 -2.5749 -0.4108
H -2.6595 0.1057 0.9823
H -0.8438 0.5794 -1.4294
H -1.5255 2.8977 -1.2637
H -2.9617 1.8898 -1.1487
H -0.3679 3.9715 0.8892
H -0.9948 3.7230 2.5139
H -0.5103 1.3396 2.4359
H 1.8872 1.4187 2.4501
H 1.4937 3.1016 2.7722
H 2.1400 3.7575 0.5683
H 3.0885 2.2908 0.6285
H 1.7221 1.4543 -1.1200
H 0.6797 2.8541 -0.9835
H 0.5886 0.2648 0.5924
H -1.8706 -1.6935 -2.6581
H -0.2063 -2.6502 -4.2173
H 1.9345 -3.5842 -3.3431
H 2.1850 -3.0687 2.3048

Frequencies (harmonic, cm-1): 10, 18, 44, 51, 59, 77, 93, 103, 128, 132, 169, 178, 200, 253, 266, 298, 308, 334, 362, 380, 392, 411, 455, 469, 482, 498, 548, 569, 580, 604, 628, 649, 655, 680, 713, 743, 765, 773, 785, 791, 794, 797, 845, 862, 867, 882, 896, 907, 936, 947, 950, 968, 974, 980, 997, 1004, 1022, 1028, 1039, 1060, 1071, 1078, 1094, 1111, 1144, 1146, 1170, 1177, 1190, 1222, 1237, 1241, 1251, 1263, 1276, 1280, 1288, 1307, 1309, 1318, 1329, 1331, 1345, 1367, 1372, 1384, 1396, 1405, 1422, 1425, 1469, 1473, 1485, 1494, 1503, 1516, 1523, 1555, 1591, 1623, 1649, 1722, 3025, 3032, 3038, 3047, 3050, 3056, 3064, 3069, 3089, 3096, 3103, 3105, 3118, 3183, 3186, 3202, 3208, 3217
Zero-point energy: 209.9 kcal/mol
Entropy at 298.15 K (vibrations below 60 cm^-1 counted as 60): 616.4 J/(mol K)
Rotational constants (GHz): 0.331, 0.172, 0.146

### O=[N+]([O-])/C(=C/c1ccc2cccnc2n1)c1cncc(O)c1, C15H10N4O3

32
C15H10N4O3
O 2.4347 -3.6730 1.8609
N 2.8085 -2.5426 1.5950
O 3.9356 -2.1146 1.7960
C 1.7896 -1.6275 0.9982
C 2.1361 -0.3332 0.9788
C 1.3618 0.7830 0.4165
C 2.0777 1.8228 -0.2385
C 1.3774 2.8498 -0.8043
C -0.0335 2.8559 -0.7115
C -0.8537 3.8616 -1.2687
C -2.2086 3.7629 -1.1135
C -2.7325 2.6607 -0.3974
N -2.0060 1.7069 0.1396
C -0.6562 1.7932 -0.0150
N 0.0520 0.7836 0.5435
C 0.5940 -2.2950 0.4598
C 0.7336 -3.2904 -0.5117
N -0.2994 -3.8843 -1.1023
C -1.5275 -3.4971 -0.7535
C -1.7665 -2.5192 0.2054
O -3.0556 -2.1787 0.4762
C -0.6892 -1.9277 0.8469
H 3.1238 -0.0997 1.3546
H 3.1561 1.7797 -0.2917
H 1.8831 3.6547 -1.3214
H -0.4037 4.6854 -1.8069
H -2.8804 4.5031 -1.5218
H -3.8045 2.5731 -0.2692
H 1.7174 -3.6156 -0.8245
H -2.3615 -3.9732 -1.2521
H -3.0587 -1.3325 0.9327
H -0.8439 -1.1720 1.5999

Frequencies (harmonic, cm-1): 22, 28, 36, 50, 61, 93, 138, 162, 175, 198, 232, 284, 296, 323, 344, 381, 408, 411, 453, 477, 488, 510, 535, 542, 552, 557, 584, 622, 638, 690, 711, 728, 749, 760, 783, 794, 819, 833, 857, 891, 910, 922, 932, 948, 955, 974, 983, 991, 1004, 1038, 1046, 1064, 1145, 1148, 1161, 1190, 1210, 1218, 1223, 1269, 1286, 1308, 1324, 1361, 1365, 1370, 1406, 1410, 1457, 1467, 1485, 1514, 1537, 1592, 1593, 1630, 1647, 1650, 1651, 1700, 3168, 3174, 3182, 3184, 3186, 3188, 3205, 3214, 3231, 3813
Zero-point energy: 145.6 kcal/mol
Entropy at 298.15 K (vibrations below 60 cm^-1 counted as 60): 560.5 J/(mol K)
Rotational constants (GHz): 0.431, 0.214, 0.155

### O=[N+]([O-])/C(=N\O)[C@](Cc1nc[nH]n1)(Nc1nnsn1)c1ncc[nH]1, C9H9N11O3S

33
C9H9N11O3S
O -0.2912 1.0850 -2.9970
N 0.0681 1.4893 -1.9062
O 0.0763 2.6447 -1.5180
C 0.5361 0.4696 -0.9441
N 1.7221 0.0288 -0.9962
O 2.4596 0.6122 -2.0136
C -0.4476 0.0418 0.1358
C -0.4151 1.1006 1.2665
C 0.9212 1.2239 1.9070
N 1.4685 0.2300 2.6716
C 2.6330 0.7318 3.0261
N 2.7723 1.9586 2.5064
N 1.6832 2.2952 1.7809
N -0.0500 -1.2333 0.7273
C 0.3541 -2.3136 0.0032
N -0.0506 -2.5088 -1.2971
N 0.4214 -3.6174 -1.7791
S 1.3208 -4.3603 -0.6250
N 1.1267 -3.2519 0.5305
C -1.8557 0.0257 -0.4142
N -2.8146 0.8313 -0.0092
C -3.9035 0.5109 -0.7815
C -3.5856 -0.4900 -1.6585
N -2.2735 -0.7880 -1.4151
H 3.3012 0.1534 -1.9544
H -1.1621 0.8046 2.0002
H -0.7127 2.0590 0.8538
H 3.3768 0.2562 3.6406
H 3.5312 2.6083 2.6014
H 0.4789 -1.1320 1.5889
H -4.8437 1.0186 -0.6632
H -4.1570 -0.9996 -2.4117
H -1.6884 -1.4847 -1.8562

Frequencies (harmonic, cm-1): 26, 34, 46, 47, 59, 66, 82, 83, 94, 134, 157, 181, 187, 205, 236, 251, 270, 306, 309, 322, 360, 370, 380, 411, 537, 543, 556, 560, 568, 637, 646, 679, 683, 713, 718, 727, 748, 764, 766, 770, 796, 801, 837, 862, 873, 876, 881, 900, 933, 950, 988, 998, 1002, 1030, 1047, 1072, 1103, 1119, 1132, 1151, 1157, 1184, 1200, 1207, 1279, 1293, 1312, 1346, 1372, 1382, 1393, 1415, 1416, 1460, 1478, 1489, 1498, 1504, 1517, 1567, 1575, 1610, 1620, 1712, 3098, 3171, 3263, 3273, 3288, 3449, 3540, 3676, 3835
Zero-point energy: 141.8 kcal/mol
Entropy at 298.15 K (vibrations below 60 cm^-1 counted as 60): 628.5 J/(mol K)
Rotational constants (GHz): 0.261, 0.237, 0.173